Bonds broken and formed, computed (gas phase, 298.15 K, bond dissociation enthalpies in kcal/mol, ±0.6 kcal/mol)

CSCOCOCc1cccs1 + O → OCOCOCc1cccs1 + CS
Broken: C-S in CSCOCOCc1cccs1 71.9, O-H in O 118.6
Formed: C-O in OCOCOCc1cccs1 97.9, S-H in CS 86.1
ΔH = 190.5 - 184.0 = 6.5 kcal/mol

C[Si](C)(C)COCOCCCl + CCl → COCCCl + C[Si](C)(C)COCCl
Broken: O-C in C[Si](C)(C)COCOCCCl 89.2, C-Cl in CCl 83.6
Formed: O-C in COCCCl 83.8, C-Cl in C[Si](C)(C)COCCl 83.8
ΔH = 172.8 - 167.6 = 5.2 kcal/mol

ClCCOCOCBr + Cl → ClCCOCCl + OCBr
Broken: C-O in ClCCOCOCBr 89.3, Cl-H in Cl 103.0
Formed: C-Cl in ClCCOCCl 83.4, O-H in OCBr 105.0
ΔH = 192.3 - 188.4 = 3.9 kcal/mol